Reaction energies, calculated (isolated molecules, 298.15 K, ±3 kJ/mol):

reaction	type	reaction enthalpy (kJ/mol)	ΔG (kJ/mol)
OCc1cccc(CCCl)c1 + chlorine (ClCl) -> OCc1cccc(CC(Cl)Cl)c1 + hydrogen chloride (Cl)	chlorination of a saturated carbon	-114	-110
OCc1cccc(CCCl)c1 + chlorine (ClCl) -> OCc1cc(CCCl)ccc1Cl + hydrogen chloride (Cl)	chlorination of the aromatic ring	-124	-121
OCc1cccc(CCCl)c1 + nitric acid (O[N+](=O)[O-]) -> O=[N+]([O-])c1c(CO)cccc1CCCl + water (O)	nitration of the aromatic ring with nitric acid	-118	-107
OCc1cccc(CCCl)c1 + chlorine (ClCl) -> OCc1cccc(C(Cl)CCl)c1 + hydrogen chloride (Cl)	chlorination of a saturated carbon	-120	-115
OCc1cccc(CCF)c1 + nitric acid (O[N+](=O)[O-]) -> O=[N+]([O-])c1cc(CO)cc(CCF)c1 + water (O)	nitration of the aromatic ring with nitric acid	-127	-119
OCc1cccc(CCF)c1 + nitric acid (O[N+](=O)[O-]) -> O=[N+]([O-])c1ccc(CO)cc1CCF + water (O)	nitration of the aromatic ring with nitric acid	-120	-112
OCc1cccc(CCF)c1 + chlorine (ClCl) -> OCc1cccc(CC(F)Cl)c1 + hydrogen chloride (Cl)	chlorination of a saturated carbon	-131	-127
OCc1cccc(CCF)c1 + methane (C) -> CCc1cccc(CO)c1 + fluoromethane (CF)	exchange of groups with methane	25	20
Oc1cccc(CCBr)c1 + chlorine (ClCl) -> Oc1cccc(C(Cl)CBr)c1 + hydrogen chloride (Cl)	chlorination of a saturated carbon	-120	-115
Oc1cccc(CCBr)c1 + chlorine (ClCl) -> Oc1ccc(Cl)c(CCBr)c1 + hydrogen chloride (Cl)	chlorination of the aromatic ring	-123	-118
Oc1cccc(CCBr)c1 + methane (C) -> bromoethane (CCBr) + Cc1cccc(O)c1	exchange of groups with methane	12	1
Oc1cccc(CCBr)c1 + nitric acid (O[N+](=O)[O-]) -> O=[N+]([O-])c1cc(O)cc(CCBr)c1 + water (O)	nitration of the aromatic ring with nitric acid	-126	-117
Oc1cccc(CCC(F)(F)F)c1 + chlorine (ClCl) -> Oc1cccc(CC(Cl)C(F)(F)F)c1 + hydrogen chloride (Cl)	chlorination of a saturated carbon	-105	-101
Oc1cccc(CCC(F)(F)F)c1 + chlorine (ClCl) -> Oc1cccc(C(Cl)CC(F)(F)F)c1 + hydrogen chloride (Cl)	chlorination of a saturated carbon	-112	-108
Oc1cccc(CCC(F)(F)F)c1 + nitric acid (O[N+](=O)[O-]) -> O=[N+]([O-])c1c(O)cccc1CCC(F)(F)F + water (O)	nitration of the aromatic ring with nitric acid	-124	-113
Oc1cccc(CCC(F)(F)F)c1 + chlorine (ClCl) -> Oc1cc(Cl)cc(CCC(F)(F)F)c1 + hydrogen chloride (Cl)	chlorination of the aromatic ring	-122	-119
Oc1cccc(CCC2CC2)c1 + hydrogen ([H][H]) -> CCCCCc1cccc(O)c1	opening of the three-membered ring with hydrogen	-150	-118
Oc1cccc(CCC2CC2)c1 + hydrogen ([H][H]) -> CC(C)CCc1cccc(O)c1	opening of the three-membered ring with hydrogen	-156	-123
Oc1cccc(CCC2CC2)c1 + nitric acid (O[N+](=O)[O-]) -> O=[N+]([O-])c1ccc(O)cc1CCC1CC1 + water (O)	nitration of the aromatic ring with nitric acid	-123	-116
Oc1cccc(CCC2CC2)c1 + chlorine (ClCl) -> Oc1cccc(CCC2(Cl)CC2)c1 + hydrogen chloride (Cl)	chlorination of a saturated carbon	-131	-126
Oc1cccc(CCCc2ccccc2)c1 + chlorine (ClCl) -> Oc1cccc(CCCc2ccccc2Cl)c1 + hydrogen chloride (Cl)	chlorination of the aromatic ring	-125	-121
Oc1cccc(CCCc2ccccc2)c1 + nitric acid (O[N+](=O)[O-]) -> O=[N+]([O-])c1cccc(CCCc2cccc(O)c2)c1 + water (O)	nitration of the aromatic ring with nitric acid	-131	-123
Oc1cccc(CCCc2ccccc2)c1 + methane (C) -> CCCc1cccc(O)c1 + toluene (Cc1ccccc1)	exchange of groups with methane	16	-1
Oc1cccc(CCCc2ccccc2)c1 + chlorine (ClCl) -> Oc1cccc(CC(Cl)Cc2ccccc2)c1 + hydrogen chloride (Cl)	chlorination of a saturated carbon	-130	-128
Oc1cccc(CCF)c1 + chlorine (ClCl) -> Oc1cc(CCF)ccc1Cl + hydrogen chloride (Cl)	chlorination of the aromatic ring	-128	-125
Oc1cccc(CCF)c1 + methane (C) -> CCc1cccc(O)c1 + fluoromethane (CF)	exchange of groups with methane	26	21
Oc1cccc(CCF)c1 + chlorine (ClCl) -> Oc1cccc(C(Cl)CF)c1 + hydrogen chloride (Cl)	chlorination of a saturated carbon	-117	-113
Oc1cccc(CCF)c1 + chlorine (ClCl) -> Oc1cccc(CC(F)Cl)c1 + hydrogen chloride (Cl)	chlorination of a saturated carbon	-131	-128
Oc1cccc(CCS)c1 + chlorine (ClCl) -> Oc1cccc(CC(S)Cl)c1 + hydrogen chloride (Cl)	chlorination of a saturated carbon	-118	-113
Oc1cccc(CCS)c1 + nitric acid (O[N+](=O)[O-]) -> O=[N+]([O-])c1cc(O)cc(CCS)c1 + water (O)	nitration of the aromatic ring with nitric acid	-127	-120
Oc1cccc(CCS)c1 + chlorine (ClCl) -> Oc1cccc(C(Cl)CS)c1 + hydrogen chloride (Cl)	chlorination of a saturated carbon	-125	-122
Oc1cccc(CCS)c1 + methane (C) -> CCc1cccc(O)c1 + methanethiol (CS)	exchange of groups with methane	19	9
SCCc1cccc(-c2ccccc2)c1 + chlorine (ClCl) -> SC(Cl)Cc1cccc(-c2ccccc2)c1 + hydrogen chloride (Cl)	chlorination of a saturated carbon	-117	-113
SCCc1cccc(-c2ccccc2)c1 + nitric acid (O[N+](=O)[O-]) -> O=[N+]([O-])c1ccc(-c2ccccc2)cc1CCS + water (O)	nitration of the aromatic ring with nitric acid	-120	-113
SCCc1cccc(-c2ccccc2)c1 + nitric acid (O[N+](=O)[O-]) -> O=[N+]([O-])c1c(CCS)cccc1-c1ccccc1 + water (O)	nitration of the aromatic ring with nitric acid	-108	-102
SCCc1cccc(-c2ccccc2)c1 + methane (C) -> CCc1cccc(-c2ccccc2)c1 + methanethiol (CS)	exchange of groups with methane	19	8
SCCc1cccc(Br)c1 + chlorine (ClCl) -> SC(Cl)Cc1cccc(Br)c1 + hydrogen chloride (Cl)	chlorination of a saturated carbon	-117	-113
SCCc1cccc(Br)c1 + methane (C) -> CCS + Cc1cccc(Br)c1	exchange of groups with methane	14	1
SCCc1cccc(Br)c1 + chlorine (ClCl) -> SCCc1cccc(Br)c1Cl + hydrogen chloride (Cl)	chlorination of the aromatic ring	-115	-112
SCCc1cccc(Br)c1 + hydrogen chloride (Cl) -> SCCc1cccc(Cl)c1 + hydrogen bromide (Br)	exchange of bromine for chlorine	5	4
SCCc1cccc(Cc2ccccc2)c1 + nitric acid (O[N+](=O)[O-]) -> O=[N+]([O-])c1ccc(Cc2cccc(CCS)c2)cc1 + water (O)	nitration of the aromatic ring with nitric acid	-129	-121
SCCc1cccc(Cc2ccccc2)c1 + methane (C) -> CCc1cccc(Cc2ccccc2)c1 + methanethiol (CS)	exchange of groups with methane	20	8
SCCc1cccc(Cc2ccccc2)c1 + methane (C) -> Cc1cccc(CCS)c1 + toluene (Cc1ccccc1)	exchange of groups with methane	12	-5
SCCc1cccc(Cc2ccccc2)c1 + nitric acid (O[N+](=O)[O-]) -> O=[N+]([O-])c1cc(CCS)cc(Cc2ccccc2)c1 + water (O)	nitration of the aromatic ring with nitric acid	-132	-123
Sc1cccc(CCBr)c1 + chlorine (ClCl) -> Sc1cc(CCBr)ccc1Cl + hydrogen chloride (Cl)	chlorination of the aromatic ring	-122	-118
Sc1cccc(CCBr)c1 + chlorine (ClCl) -> Sc1cccc(C(Cl)CBr)c1 + hydrogen chloride (Cl)	chlorination of a saturated carbon	-119	-114
Sc1cccc(CCBr)c1 + nitric acid (O[N+](=O)[O-]) -> O=[N+]([O-])c1ccc(S)cc1CCBr + water (O)	nitration of the aromatic ring with nitric acid	-119	-109
Sc1cccc(CCBr)c1 + methane (C) -> bromomethane (CBr) + CCc1cccc(S)c1	exchange of groups with methane	18	13